Calculated proton affinities (gas phase, 298.15 K, from a machine-learned potential, ±0.6 kcal/mol)

O=C(C=CC(F)F)Cc1cccs1

{"ion_formed": "[OH+]=C(C=CC(F)F)Cc1cccs1", "atom": "O", "proton_affinity_kcal_per_mol": 201.8}

CC(C)c1cc2ccc(S)cc2o1

{"ion_formed": "CC(C)c1cc2ccc([SH2+])cc2o1", "atom": "S", "proton_affinity_kcal_per_mol": 195.0}

CCc1nc(CN)cs1

{"ion_formed": "CCc1[nH+]c(CN)cs1", "atom": "N", "proton_affinity_kcal_per_mol": 229.9}
{"ion_formed": "CCc1nc(C[NH3+])cs1", "atom": "N", "proton_affinity_kcal_per_mol": 225.5}